# Computed conformers of CC[C@@H]1CC[C@H](C(N)=O)[C@@H](C(=O)O)C1 (gas phase, atoms numbered as in the SMILES, hydrogens last, ±0.1 kcal/mol)

conformer  shape                                                                                                                                                                                           relative energy (kcal/mol)
1          C1-C2-C3-C4 -176°; C5-C6-C7-N8 137°; C6-C7-N8-H26 170°; C6-C10-C11-O12 25°; C10-C11-O13-H29 -177°; C2 on C3 axial; C7 on C6 equatorial; C11 on C10 equatorial; hydrogen bond N8-H···O12 2.30 Å  0.00
2          C1-C2-C3-C4 -174°; C5-C6-C7-N8 80°; C6-C7-N8-H26 -178°; C6-C10-C11-O12 103°; C10-C11-O13-H29 8°; C2 on C3 axial; C7 on C6 equatorial; C11 on C10 equatorial; hydrogen bond O13-H···O9 1.84 Å    1.89
3          C1-C2-C3-C4 -62°; C5-C6-C7-N8 80°; C6-C7-N8-H26 6°; C6-C10-C11-O12 102°; C10-C11-O13-H29 8°; C2 on C3 axial; C7 on C6 equatorial; C11 on C10 equatorial; hydrogen bond O13-H···O9 1.84 Å        1.91
4          C1-C2-C3-C4 -168°; C5-C6-C7-N8 150°; C6-C7-N8-H26 12°; C6-C10-C11-O12 3°; C10-C11-O13-H29 179°; hydrogen bond N8-H···O12 2.21 Å                                                                 3.81
5          C1-C2-C3-C4 70°; C5-C6-C7-N8 154°; C6-C7-N8-H26 174°; C6-C10-C11-O12 13°; C10-C11-O13-H29 -179°; hydrogen bond N8-H···O12 2.19 Å                                                                4.32